## Conformers, computed (gas phase, atoms numbered as in the SMILES, hydrogens last, ±0.1 kcal/mol)

### C#CCC/C(O)=C/C

conformer  shape                                                    ΔE (kcal/mol)
1          C2-C3-C4-C5 -68°; C3-C4-C5-O6 65°; C4-C5-O6-H14 -17°     0.00
2          C2-C3-C4-C5 -180°; C3-C4-C5-O6 62°; C4-C5-O6-H14 -179°   0.38
3          C2-C3-C4-C5 65°; C3-C4-C5-O6 62°; C4-C5-O6-H14 -176°     0.46
4          C2-C3-C4-C5 180°; C3-C4-C5-O6 -180°; C4-C5-O6-H14 -180°  1.17
5          C2-C3-C4-C5 70°; C3-C4-C5-O6 -179°; C4-C5-O6-H14 179°    1.53

### C#CCC/C(O)=C\C

conformer  shape                                                   ΔE (kcal/mol)
1          C2-C3-C4-C5 67°; C3-C4-C5-O6 71°; C4-C5-O6-H14 -175°    0.00
2          C2-C3-C4-C5 -177°; C3-C4-C5-O6 69°; C4-C5-O6-H14 -178°  0.12
3          C2-C3-C4-C5 67°; C3-C4-C5-O6 -71°; C4-C5-O6-H14 24°     0.80
4          C2-C3-C4-C5 -60°; C3-C4-C5-O6 101°; C4-C5-O6-H14 -176°  1.92
5          C2-C3-C4-C5 -176°; C3-C4-C5-O6 73°; C4-C5-O6-H14 23°    2.08

### Cc1ccnc([P@@](C)CNC(C)(C)C)c1

conformer  shape                                                                           ΔE (kcal/mol)
1          N5-C6-P7-C8 -147°; C6-P7-C9-N10 -52°; P7-C9-N10-C11 -179°; C9-N10-C11-C12 67°   0.00
2          N5-C6-P7-C8 -52°; C6-P7-C9-N10 -175°; P7-C9-N10-C11 169°; C9-N10-C11-C12 171°   0.92
3          N5-C6-P7-C8 -158°; C6-P7-C9-N10 -180°; P7-C9-N10-C11 179°; C9-N10-C11-C12 -67°  1.18
4          N5-C6-P7-C8 19°; C6-P7-C9-N10 -50°; P7-C9-N10-C11 172°; C9-N10-C11-C12 54°      1.72
5          N5-C6-P7-C8 -18°; C6-P7-C9-N10 -37°; P7-C9-N10-C11 -148°; C9-N10-C11-C12 -58°   1.76

### O=C1CC[C@@H](c2ccco2)N1

conformer  shape              ΔE (kcal/mol)
1          C4-C5-C6-C7 100°   0.00
2          C4-C5-C6-C7 -124°  0.65
3          C4-C5-C6-C7 96°    0.82

### Cl/C=C/C=C/C=C\Cc1ccccc1

conformer  shape                                                                      ΔE (kcal/mol)
1          C2-C3-C4-C5 180°; C4-C5-C6-C7 -179°; C6-C7-C8-C9 111°; C7-C8-C9-C10 122°   0.00
2          C2-C3-C4-C5 -179°; C4-C5-C6-C7 -180°; C6-C7-C8-C9 115°; C7-C8-C9-C10 -56°  0.01
3          C2-C3-C4-C5 -179°; C4-C5-C6-C7 -180°; C6-C7-C8-C9 -62°; C7-C8-C9-C10 -36°  1.14
4          C2-C3-C4-C5 179°; C4-C5-C6-C7 177°; C6-C7-C8-C9 -86°; C7-C8-C9-C10 -62°    1.17
5          C2-C3-C4-C5 180°; C4-C5-C6-C7 179°; C6-C7-C8-C9 -75°; C7-C8-C9-C10 135°    1.20

### Cl/C=C/C=C\C=C/Cc1ccccc1

conformer  shape                                                                       ΔE (kcal/mol)
1          C2-C3-C4-C5 -180°; C4-C5-C6-C7 179°; C6-C7-C8-C9 -115°; C7-C8-C9-C10 62°    0.00
2          C2-C3-C4-C5 180°; C4-C5-C6-C7 -179°; C6-C7-C8-C9 -117°; C7-C8-C9-C10 -103°  0.13
3          C2-C3-C4-C5 176°; C4-C5-C6-C7 -60°; C6-C7-C8-C9 130°; C7-C8-C9-C10 64°      1.93
4          C2-C3-C4-C5 175°; C4-C5-C6-C7 -53°; C6-C7-C8-C9 -128°; C7-C8-C9-C10 77°     2.10
5          C2-C3-C4-C5 177°; C4-C5-C6-C7 -57°; C6-C7-C8-C9 120°; C7-C8-C9-C10 -136°    2.19